**Computed conformers (gas phase, atoms numbered as in the SMILES, hydrogens last, ±0.4 kJ/mol)**

**O=C(O)[C@H]1COC(=O)[C@H]1c1ccco1**

conformer	shape	energy above the lowest (kJ/mol)
1	O1-C2-O3-H15 -2°; O1-C2-C4-C5 -8°; C7-C9-C10-C11 -131°	0.0
2	O1-C2-O3-H15 3°; O1-C2-C4-C5 132°; C7-C9-C10-C11 9°	4.2
3	O1-C2-O3-H15 0°; O1-C2-C4-C5 -160°; C7-C9-C10-C11 -107°	4.6
4	O1-C2-O3-H15 3°; O1-C2-C4-C5 151°; C7-C9-C10-C11 11°	6.4
5	O1-C2-O3-H15 -4°; O1-C2-C4-C5 -17°; C7-C9-C10-C11 -127°	6.9

**C=C(CO/C=C\CF)B(O)O**

conformer	shape	energy above the lowest (kJ/mol)
1	C1-C2-C3-O4 -135°; C2-C3-O4-C5 -178°; C3-O4-C5-C6 -164°; C5-C6-C7-F8 126°; C1-C2-B9-O10 165°	0.0
2	C1-C2-C3-O4 2°; C2-C3-O4-C5 80°; C3-O4-C5-C6 -165°; C5-C6-C7-F8 112°; C1-C2-B9-O10 6°	3.7
3	C1-C2-C3-O4 108°; C2-C3-O4-C5 83°; C3-O4-C5-C6 -159°; C5-C6-C7-F8 121°; C1-C2-B9-O10 148°	10.2

**CC[C@@H]1CCC[C@@H]2[C@@H](NC)CN[C@@H]3CSCC[C@@]123**

conformer	shape	energy above the lowest (kJ/mol)
1	C1-C2-C3-C4 -79°; C7-C8-N9-C10 -171°; C2 on C3 axial; C8 on C7 axial; C17 on C18 axial; C13 on C18 equatorial; C6 on C7 equatorial; N9 on C8 equatorial; C14 on C13 equatorial; C17 on C18 equatorial; C3 on C18 axial; N12 on C13 equatorial; C3 on C18 axial; C7 on C18 equatorial	0.0
2	C1-C2-C3-C4 -79°; C7-C8-N9-C10 47°; C2 on C3 axial; C8 on C7 axial; C17 on C18 axial; C13 on C18 equatorial; C6 on C7 equatorial; N9 on C8 equatorial; C14 on C13 equatorial; C17 on C18 equatorial; C3 on C18 axial; N12 on C13 equatorial; C3 on C18 axial; C7 on C18 equatorial	4.7
3	C1-C2-C3-C4 -136°; C7-C8-N9-C10 -169°; C2 on C3 axial; C8 on C7 axial; C17 on C18 axial; C13 on C18 equatorial; C6 on C7 equatorial; N9 on C8 equatorial; C14 on C13 equatorial; C17 on C18 equatorial; C3 on C18 axial; N12 on C13 equatorial; C3 on C18 axial; C7 on C18 equatorial	11.6